Bond dissociation enthalpies of C#CC1COC(CC)C1 (calculated, gas phase, 298.15 K, ±2 kJ/mol)

bond	radicals formed	bond dissociation enthalpy (kJ/mol)
C-C	[C]#C + CCC1C[CH]CO1	513.2
C-C	C#CC1C[CH]OC1 + ethyl radical, [CH2]C	357.8
C-C	C#CC1COC([CH2])C1 + methyl radical, [CH3]	380.5
C-H	[C]#CC1COC(CC)C1 + hydrogen atom, [H]	557.7
C-H	C#C[C]1COC(CC)C1 + hydrogen atom, [H]	360.2
C-H	C#CC1[CH]OC(CC)C1 + hydrogen atom, [H]	394.4
C-H	C#CC1CO[C](CC)C1 + hydrogen atom, [H]	390.3
C-H	C#CC1COC([CH]C)C1 + hydrogen atom, [H]	417.8
C-H	C#CC1COC(C[CH2])C1 + hydrogen atom, [H]	425.5
C-H	C#CC1[CH]C(CC)OC1 + hydrogen atom, [H]	415.3